Electron affinities of radicals (calculated, gas phase, 298.15 K, ±2 kJ/mol)

radical: anion; electron affinity (kJ/mol)
CC12CCCC1(COC(=O)O)CNCC2N[NH]: CC12CCCC1(COC(=O)O)CNCC2N[NH-]; 31
CC12CCCC1(COC(=O)O)CNCC2[N]N: CC12CCCC1(COC(=O)O)CNCC2[N-]N; 58
CC12CCCC1(COC(=O)O)C[N]CC2NN: CC12CCCC1(COC(=O)O)C[N-]CC2NN; 130
CS(=O)(=O)[CH]OC(=O)NCC=O: CS(=O)(=O)[CH-]OC(=O)NCC=O; 212
CS(=O)(=O)COC(=O)N[CH]C=O: CS(=O)(=O)COC(=O)N[CH-]C=O; 224
[CH2]S(=O)(=O)COC(=O)NCC=O: [CH2-]S(=O)(=O)COC(=O)NCC=O; 242
FCC1=N[N]C(c2ccc(Cl)cc2)=C1: FCc1cc(-c2ccc(Cl)cc2)[n-]n1; 319
CCOC(C)c1cc([O])cnn1: CCOC(C)c1cc([O-])cnn1; 324
CS(=O)(=O)COC(=O)[N]CC=O: CS(=O)(=O)COC(=O)[N-]CC=O; 367
CC12CCCC1(COC([O])=O)CNCC2NN: CC12CCCC1(COC(=O)[O-])CNCC2NN; 380